## Calculated vibrations (isolated molecules, harmonic)

### NS(=O)(=O)[C@@H]1CC[C@@]2(SC[C@@H]3CCCSCC3)SCS[C@@H]2S1, C13H23NO2S6

Harmonic vibrations (cm^-1): 19, 22, 32, 49, 53, 85, 86, 112, 115, 143, 147, 182, 190, 197, 206, 212, 248, 252, 271, 292, 299, 309, 327, 343, 363, 373, 378, 400, 404, 416, 439, 444, 479, 501, 523, 543, 550, 566, 622, 644, 692, 705, 707, 755, 756, 758, 771, 785, 803, 819, 834, 854, 866, 885, 898, 918, 930, 956, 972, 976, 996, 1018, 1042, 1064, 1083, 1089, 1094, 1102, 1112, 1133, 1136, 1152, 1159, 1179, 1190, 1205, 1222, 1224, 1228, 1233, 1245, 1269, 1278, 1295, 1296, 1306, 1320, 1330, 1347, 1358, 1366, 1376, 1385, 1398, 1413, 1416, 1452, 1464, 1469, 1482, 1486, 1493, 1496, 1500, 1521, 1590, 3010, 3015, 3031, 3032, 3042, 3043, 3047, 3048, 3054, 3057, 3059, 3070, 3073, 3077, 3088, 3093, 3093, 3102, 3117, 3122, 3147, 3539, 3656
Zero-point energy: 952 kJ/mol
Entropy at 298.15 K (vibrations below 60 cm^-1 counted as 60): 676.3 J/(mol K)
Rotational constants (GHz): 0.213, 0.158, 0.105

### NS(=O)(=O)[C@@H]1CC[C@@]2(SC[C@H]3CCCSCC3)SCS[C@H]2S1, C13H23NO2S6

Harmonic vibrations (cm^-1): 20, 25, 29, 55, 69, 72, 82, 103, 129, 146, 160, 181, 187, 198, 205, 207, 239, 250, 265, 279, 294, 309, 324, 326, 337, 364, 381, 400, 425, 426, 438, 469, 494, 500, 521, 531, 595, 607, 644, 675, 698, 705, 711, 737, 741, 746, 757, 769, 784, 803, 842, 860, 874, 876, 890, 900, 900, 932, 960, 981, 984, 1040, 1047, 1061, 1074, 1085, 1086, 1104, 1109, 1124, 1143, 1151, 1172, 1174, 1185, 1196, 1217, 1220, 1232, 1251, 1254, 1261, 1270, 1280, 1303, 1313, 1320, 1328, 1351, 1359, 1379, 1384, 1391, 1395, 1405, 1412, 1461, 1463, 1468, 1472, 1477, 1478, 1486, 1490, 1500, 1591, 3011, 3019, 3020, 3031, 3033, 3042, 3045, 3052, 3062, 3063, 3068, 3076, 3081, 3082, 3097, 3098, 3104, 3104, 3116, 3117, 3141, 3536, 3649
Zero-point energy: 951 kJ/mol
Entropy at 298.15 K (vibrations below 60 cm^-1 counted as 60): 676.4 J/(mol K)
Rotational constants (GHz): 0.256, 0.137, 0.110